Geometry and vibrations, computed (gas phase, Å, at the energy minimum):

C=C(C)C[C@H](N)Br, C5H10BrN

Frequencies (harmonic, cm-1): 41, 113, 176, 185, 240, 281, 385, 396, 434, 457, 510, 629, 735, 794, 829, 924, 928, 949, 1004, 1047, 1071, 1149, 1179, 1244, 1276, 1308, 1385, 1415, 1431, 1451, 1477, 1488, 1505, 1661, 1696, 3035, 3046, 3105, 3110, 3134, 3141, 3147, 3231, 3526, 3628
Zero-point energy: 382 kJ/mol
Entropy at 298.15 K (vibrations below 60 cm^-1 counted as 60): 386.0 J/(mol K)
Rotational constants (GHz): 2.701, 1.107, 0.893

17
C=C(C)C[C@H](N)Br C5H10BrN
H 1.080 -0.085 2.463
H -2.165 0.882 0.159
C 0.714 0.268 -1.482
H -1.054 -0.695 -1.490
H -2.248 -0.319 1.564
H 1.291 0.906 -2.140
H -0.359 -0.546 -2.987
H -0.282 -1.212 2.523
C -0.314 0.144 0.861
Br 2.022 -1.291 -1.282
C -1.648 0.238 0.858
C 0.511 0.932 -0.127
H 0.003 1.874 -0.345
C 0.416 -0.706 1.859
H 1.038 -1.449 1.363
N -0.492 -0.106 -2.089
H 1.488 1.164 0.293

C=C(C)C[C@H](N)C(=O)O, C6H11NO2

Frequencies (harmonic, cm-1): 47, 68, 100, 148, 184, 217, 318, 337, 385, 406, 434, 504, 568, 660, 716, 738, 841, 845, 876, 902, 926, 957, 978, 1009, 1047, 1067, 1128, 1168, 1237, 1285, 1307, 1324, 1371, 1378, 1419, 1430, 1452, 1483, 1494, 1503, 1664, 1702, 1842, 3032, 3044, 3060, 3093, 3102, 3132, 3141, 3231, 3499, 3536, 3588
Zero-point energy: 448 kJ/mol
Entropy at 298.15 K (vibrations below 60 cm^-1 counted as 60): 409.6 J/(mol K)
Rotational constants (GHz): 3.049, 0.928, 0.833

20
C=C(C)C[C@H](N)C(=O)O C6H11NO2
C -1.080 1.363 1.493
H 0.482 0.012 3.260
H -1.321 1.401 2.553
H -1.238 -2.066 -0.846
O 0.252 0.781 -3.172
H -1.924 0.912 0.969
C 0.184 0.591 1.252
H 0.776 -1.961 -2.152
H 1.751 -0.575 2.049
C -0.263 -0.267 -1.078
H -0.222 -1.705 0.379
O 0.907 -1.334 -2.890
H -0.983 2.383 1.119
C 0.837 -0.029 2.239
H 0.768 1.533 -0.583
H -1.234 0.231 -1.114
H 1.666 0.064 -0.193
C 0.307 -0.208 -2.493
N -0.342 -1.655 -0.625
C 0.679 0.529 -0.165

C=C(C)C[C@H](N)F, C5H10FN

Frequencies (harmonic, cm-1): 51, 124, 181, 196, 315, 379, 417, 428, 442, 497, 657, 741, 797, 809, 880, 922, 926, 982, 1008, 1060, 1074, 1160, 1204, 1282, 1309, 1370, 1387, 1417, 1452, 1453, 1479, 1490, 1507, 1663, 1701, 3036, 3058, 3096, 3105, 3113, 3133, 3141, 3231, 3526, 3626
Zero-point energy: 388 kJ/mol
Entropy at 298.15 K (vibrations below 60 cm^-1 counted as 60): 364.7 J/(mol K)
Rotational constants (GHz): 3.716, 2.040, 1.625

17
C=C(C)C[C@H](N)F C5H10FN
H 0.838 1.894 -1.579
H -0.809 1.542 -2.120
H -0.486 2.009 -0.439
C 1.033 -0.296 0.211
C -0.113 1.442 -1.290
H 1.117 -0.387 2.367
F 0.114 1.233 1.783
H -1.220 -0.783 -2.381
C 0.400 -0.143 1.585
H -1.185 -0.818 2.632
H -0.368 -2.024 -1.305
C -0.535 -0.989 -1.570
H 1.896 0.370 0.168
N -0.747 -0.946 1.732
C 0.089 0.001 -0.925
H 1.392 -1.322 0.138
H -1.416 -0.782 0.992